Bond strengths (computed, gas phase, 298.15 K, ±0.5 kcal/mol)

C=CC(C#CC)OC#N:

bond	radicals formed	bond dissociation enthalpy (kcal/mol)
C-C	[C]#CC(C=C)OC#N + [CH3]	128.2
C-H	[CH]=CC(C#CC)OC#N + [H]	112.2
C-H	C=[C]C(C#CC)OC#N + [H]	111.1
C-O	C=CC([O])C#CC + [C]#N	110.6
C-C	C=C[CH]OC#N + [C]#CC	108.5
C-H	[CH2]C#CC(C=C)OC#N + [H]	92.3
C-C	[CH]=C + CC#C[CH]OC#N	89.9
C-H	C=C[C](C#CC)OC#N + [H]	77.7
C-O	C=C[CH]C#CC + N#C[O]	43.1

C=CC(C#N)OC#N:

bond	radicals formed	bond dissociation enthalpy (kcal/mol)
C-H	[CH]=CC(C#N)OC#N + [H]	112.6
C-H	C=[C]C(C#N)OC#N + [H]	111.9
C-O	C=CC([O])C#N + [C]#N	106.7
C-C	C=C[CH]OC#N + [C]#N	98.0
C-C	[CH]=C + N#C[CH]OC#N	94.7
C-H	C=C[C](C#N)OC#N + [H]	81.2
C-O	C=C[CH]C#N + N#C[O]	39.5

C=CC(C)OC#N:

bond	radicals formed	bond dissociation enthalpy (kcal/mol)
C-H	[CH]=CC(C)OC#N + [H]	112.1
C-O	C=CC(C)[O] + [C]#N	111.5
C-H	C=[C]C(C)OC#N + [H]	110.3
C-H	[CH2]C(C=C)OC#N + [H]	103.7
C-C	[CH]=C + C[CH]OC#N	101.8
C-H	C=C[C](C)OC#N + [H]	85.0
C-C	C=C[CH]OC#N + [CH3]	78.9
C-O	C=C[CH]C + N#C[O]	54.0

C=CC(C=C)OC#N:

bond	radicals formed	bond dissociation enthalpy (kcal/mol)
C-H	[CH]=CC(C=C)OC#N + [H]	112.3
C-O	C=CC([O])C=C + [C]#N	110.9
C-H	C=[C]C(C=C)OC#N + [H]	110.3
C-C	[CH]=C + C=C[CH]OC#N	87.2
C-H	C=C[C](C=C)OC#N + [H]	77.3
C-O	C=C[CH]C=C + N#C[O]	42.6

C=CC(C=O)OC#N:

bond	radicals formed	bond dissociation enthalpy (kcal/mol)
C-H	[CH]=CC(C=O)OC#N + [H]	112.5
C-H	C=[C]C(C=O)OC#N + [H]	110.6
C-O	C=CC([O])C=O + [C]#N	106.5
C-C	[CH]=C + N#CO[CH]C=O	91.8
C-H	C=CC([C]=O)OC#N + [H]	90.1
C-H	C=C[C](C=O)OC#N + [H]	78.8
C-C	C=C[CH]OC#N + [CH]=O	65.5
C-O	C=C[CH]C=O + N#C[O]	42.7

C=CC(CN)OC#N:

bond	radicals formed	bond dissociation enthalpy (kcal/mol)
C-H	[CH]=CC(CN)OC#N + [H]	112.2
C-H	C=[C]C(CN)OC#N + [H]	109.8
C-O	C=CC([O])CN + [C]#N	109.6
C-C	[CH]=C + N#CO[CH]CN	102.1
N-H	C=CC(C[NH])OC#N + [H]	101.2
C-H	C=CC([CH]N)OC#N + [H]	89.2
C-N	[CH2]C(C=C)OC#N + [NH2]	87.3
C-H	C=C[C](CN)OC#N + [H]	85.0
C-C	C=C[CH]OC#N + [CH2]N	71.0
C-O	C=C[CH]CN + N#C[O]	55.1